Computed conformers (isolated molecules, atoms numbered as in the SMILES, hydrogens last, from a machine-learned potential, ±0.004 eV)

CCOc1ccc(F)c(NN)n1:

conformer  shape                                                                        ΔE (eV)
1          C1-C2-O3-C4 180°; C2-O3-C4-C5 -180°; C7-C9-N10-N11 165°; C9-N10-N11-H21 82°  0.000
2          C1-C2-O3-C4 -80°; C2-O3-C4-C5 178°; C7-C9-N10-N11 164°; C9-N10-N11-H21 -31°  0.021
3          C1-C2-O3-C4 81°; C2-O3-C4-C5 -177°; C7-C9-N10-N11 164°; C9-N10-N11-H21 -30°  0.023
4          C1-C2-O3-C4 -179°; C2-O3-C4-C5 0°; C7-C9-N10-N11 -165°; C9-N10-N11-H21 -85°  0.096
5          C1-C2-O3-C4 180°; C2-O3-C4-C5 -179°; C7-C9-N10-N11 43°; C9-N10-N11-H21 -84°  0.109

CCOc1ccc(F)c(NOC(C)C)c1:

conformer  shape                                                                                              ΔE (eV)
1          C1-C2-O3-C4 179°; C2-O3-C4-C5 0°; C7-C9-N10-O11 154°; C9-N10-O11-C12 129°; N10-O11-C12-C13 169°    0.000
2          C1-C2-O3-C4 -180°; C2-O3-C4-C5 -2°; C7-C9-N10-O11 156°; C9-N10-O11-C12 118°; N10-O11-C12-C13 69°   0.004
3          C1-C2-O3-C4 180°; C2-O3-C4-C5 -180°; C7-C9-N10-O11 154°; C9-N10-O11-C12 121°; N10-O11-C12-C13 69°  0.005
4          C1-C2-O3-C4 77°; C2-O3-C4-C5 -176°; C7-C9-N10-O11 153°; C9-N10-O11-C12 120°; N10-O11-C12-C13 69°   0.050
5          C1-C2-O3-C4 76°; C2-O3-C4-C5 8°; C7-C9-N10-O11 -156°; C9-N10-O11-C12 -118°; N10-O11-C12-C13 168°   0.057

CCOc1ccc(/N=C/[C@@]2(N)CS2)c(C(=O)c2nnno2)c1:

conformer  shape                                                                                            ΔE (eV)
1          C1-C2-O3-C4 -180°; C2-O3-C4-C5 -179°; C6-C7-N8-C9 -38°; N8-C9-C10-N11 12°; C9-C10-N11-H31 -168°  0.000
2          C1-C2-O3-C4 178°; C2-O3-C4-C5 2°; C6-C7-N8-C9 -39°; N8-C9-C10-N11 12°; C9-C10-N11-H31 -168°      0.036
3          C1-C2-O3-C4 179°; C2-O3-C4-C5 -180°; C6-C7-N8-C9 49°; N8-C9-C10-N11 21°; C9-C10-N11-H31 -163°    0.045
4          C1-C2-O3-C4 -78°; C2-O3-C4-C5 178°; C6-C7-N8-C9 -42°; N8-C9-C10-N11 3°; C9-C10-N11-H31 -35°      0.146
5          C1-C2-O3-C4 178°; C2-O3-C4-C5 2°; C6-C7-N8-C9 -47°; N8-C9-C10-N11 132°; C9-C10-N11-H31 174°      0.241

CCOc1ccc(/N=C\[C@@]2(N)CS2)c(C(=O)c2nnno2)c1:

conformer  shape                                                                                             ΔE (eV)
1          C1-C2-O3-C4 -179°; C2-O3-C4-C5 179°; C6-C7-N8-C9 -67°; N8-C9-C10-N11 121°; C9-C10-N11-H31 -71°    0.000
2          C1-C2-O3-C4 -178°; C2-O3-C4-C5 178°; C6-C7-N8-C9 -118°; N8-C9-C10-N11 -106°; C9-C10-N11-H31 -48°  0.002
3          C1-C2-O3-C4 179°; C2-O3-C4-C5 -180°; C6-C7-N8-C9 49°; N8-C9-C10-N11 -104°; C9-C10-N11-H31 -53°    0.005
4          C1-C2-O3-C4 78°; C2-O3-C4-C5 4°; C6-C7-N8-C9 48°; N8-C9-C10-N11 -103°; C9-C10-N11-H31 -54°        0.090
5          C1-C2-O3-C4 -180°; C2-O3-C4-C5 -1°; C6-C7-N8-C9 65°; N8-C9-C10-N11 16°; C9-C10-N11-H31 67°        0.110

CCOc1ccc(NC(=O)c2cnnn2C(C)=O)s1:

conformer  shape                                                                                                                          ΔE (eV)
1          C1-C2-O3-C4 180°; C2-O3-C4-C5 -179°; C6-C7-N8-C9 -180°; C7-N8-C9-O10 0°; N8-C9-C11-C12 -179°; hydrogen bond N8-H···O18 1.77 Å  0.000
2          C1-C2-O3-C4 79°; C2-O3-C4-C5 2°; C6-C7-N8-C9 180°; C7-N8-C9-O10 0°; N8-C9-C11-C12 -180°; hydrogen bond N8-H···O18 1.77 Å       0.020
3          C1-C2-O3-C4 -69°; C2-O3-C4-C5 147°; C6-C7-N8-C9 178°; C7-N8-C9-O10 1°; N8-C9-C11-C12 -180°; hydrogen bond N8-H···O18 1.77 Å    0.026
4          C1-C2-O3-C4 -78°; C2-O3-C4-C5 -4°; C6-C7-N8-C9 1°; C7-N8-C9-O10 0°; N8-C9-C11-C12 -179°; hydrogen bond N8-H···O18 1.76 Å       0.070

CCOc1ccc(NC(=O)c2oncc2/C=N\O)c(C(C)(C)C)n1:

conformer  shape                                                                                        ΔE (eV)
1          C1-C2-O3-C4 179°; C2-O3-C4-C5 -179°; C6-C7-N8-C9 -11°; C7-N8-C9-O10 1°; N8-C9-C11-O12 3°     0.000
2          C1-C2-O3-C4 -81°; C2-O3-C4-C5 179°; C6-C7-N8-C9 -27°; C7-N8-C9-O10 4°; N8-C9-C11-O12 1°      0.010
3          C1-C2-O3-C4 179°; C2-O3-C4-C5 -179°; C6-C7-N8-C9 45°; C7-N8-C9-O10 -3°; N8-C9-C11-O12 -1°    0.052
4          C1-C2-O3-C4 -80°; C2-O3-C4-C5 177°; C6-C7-N8-C9 -55°; C7-N8-C9-O10 160°; N8-C9-C11-O12 -28°  0.190
5          C1-C2-O3-C4 81°; C2-O3-C4-C5 -178°; C6-C7-N8-C9 4°; C7-N8-C9-O10 -1°; N8-C9-C11-O12 -21°     0.259